## Calculated conformers (gas phase, atoms numbered as in the SMILES, hydrogens last, ±0.1 kcal/mol)

### CC(=O)N/C=C/[C@H](C=O)Oc1ccccc1

conformer,shape,energy above the lowest (kcal/mol)
1,C1-C2-N4-C5 -179°; C2-N4-C5-C6 179°; C5-C6-C7-C8 107°; C6-C7-C8-O9 81°; C6-C7-O10-C11 -82°,0.00
2,C1-C2-N4-C5 178°; C2-N4-C5-C6 179°; C5-C6-C7-C8 -113°; C6-C7-C8-O9 99°; C6-C7-O10-C11 -173°,0.08
3,C1-C2-N4-C5 -179°; C2-N4-C5-C6 176°; C5-C6-C7-C8 -118°; C6-C7-C8-O9 26°; C6-C7-O10-C11 -76°,0.37
4,C1-C2-N4-C5 177°; C2-N4-C5-C6 175°; C5-C6-C7-C8 -110°; C6-C7-C8-O9 84°; C6-C7-O10-C11 -73°,0.40
5,C1-C2-N4-C5 -2°; C2-N4-C5-C6 -173°; C5-C6-C7-C8 111°; C6-C7-C8-O9 82°; C6-C7-O10-C11 -80°,0.51

### CC(=O)N/C=C\[C@H](C=O)Oc1ccccc1

conformer,shape,energy above the lowest (kcal/mol)
1,C1-C2-N4-C5 -176°; C2-N4-C5-C6 -174°; C5-C6-C7-C8 -71°; C6-C7-C8-O9 82°; C6-C7-O10-C11 -76°; hydrogen bond N4-H···O9 2.04 Å,0.00
2,C1-C2-N4-C5 177°; C2-N4-C5-C6 -179°; C5-C6-C7-C8 70°; C6-C7-C8-O9 -100°; C6-C7-O10-C11 -67°,0.98
3,C1-C2-N4-C5 -180°; C2-N4-C5-C6 -176°; C5-C6-C7-C8 66°; C6-C7-C8-O9 -99°; C6-C7-O10-C11 -170°; hydrogen bond N4-H···O9 2.25 Å,1.00
4,C1-C2-N4-C5 -175°; C2-N4-C5-C6 176°; C5-C6-C7-C8 97°; C6-C7-C8-O9 89°; C6-C7-O10-C11 -78°,1.31
5,C1-C2-N4-C5 2°; C2-N4-C5-C6 179°; C5-C6-C7-C8 108°; C6-C7-C8-O9 90°; C6-C7-O10-C11 -174°,3.31

### C#CNC(=S)NC#C

conformer,shape,energy above the lowest (kcal/mol)
1,C2-N3-C4-S5 -180°; N3-C4-N6-C7 -180°,0.00
2,C2-N3-C4-S5 -179°; N3-C4-N6-C7 1°,4.44
3,C2-N3-C4-S5 0°; N3-C4-N6-C7 -180°,5.93

### NNc1cnccc1C(F)F

conformer,shape,energy above the lowest (kcal/mol)
1,H12-N1-N2-C3 -40°; N1-N2-C3-C4 -13°; C7-C8-C9-F10 121°,0.00
2,H12-N1-N2-C3 82°; N1-N2-C3-C4 -27°; C7-C8-C9-F10 -5°,1.81
3,H12-N1-N2-C3 -147°; N1-N2-C3-C4 -138°; C7-C8-C9-F10 -5°,2.09
4,H12-N1-N2-C3 85°; N1-N2-C3-C4 100°; C7-C8-C9-F10 15°,2.19
5,H12-N1-N2-C3 -30°; N1-N2-C3-C4 142°; C7-C8-C9-F10 -107°,2.62

### NS(=O)(=O)C[C@H]1CC[C@@H](N(CC(F)(F)F)[C@H]2CCCCS2)C1

conformer,shape,energy above the lowest (kcal/mol)
1,H23-N1-S2-O3 0°; N1-S2-C5-C6 77°; S2-C5-C6-C7 179°; C8-C9-N10-C11 -179°; C9-N10-C11-C12 -113°; N10 on C16 equatorial,0.00
2,H23-N1-S2-O3 -1°; N1-S2-C5-C6 74°; S2-C5-C6-C7 -55°; C8-C9-N10-C11 54°; C9-N10-C11-C12 126°; N10 on C16 equatorial,1.53
3,H23-N1-S2-O3 0°; N1-S2-C5-C6 63°; S2-C5-C6-C7 71°; C8-C9-N10-C11 -97°; C9-N10-C11-C12 -92°; N10 on C16 equatorial,1.57
4,H23-N1-S2-O3 -125°; N1-S2-C5-C6 169°; S2-C5-C6-C7 -73°; C8-C9-N10-C11 -178°; C9-N10-C11-C12 -114°; N10 on C16 equatorial,1.98
5,H23-N1-S2-O3 -6°; N1-S2-C5-C6 64°; S2-C5-C6-C7 73°; C8-C9-N10-C11 -54°; C9-N10-C11-C12 -96°; N10 on C16 equatorial,2.25

### NS(=O)(=O)C[C@H]1CC[C@@H](N(CC(F)(F)F)[C@@H]2CCCCS2)C1

conformer,shape,energy above the lowest (kcal/mol)
1,H23-N1-S2-O3 128°; N1-S2-C5-C6 -73°; S2-C5-C6-C7 70°; C8-C9-N10-C11 71°; C9-N10-C11-C12 -128°; N10 on C16 equatorial,0.00
2,H23-N1-S2-O3 130°; N1-S2-C5-C6 -60°; S2-C5-C6-C7 172°; C8-C9-N10-C11 117°; C9-N10-C11-C12 -107°; N10 on C16 equatorial,1.20
3,H23-N1-S2-O3 1°; N1-S2-C5-C6 -175°; S2-C5-C6-C7 176°; C8-C9-N10-C11 -47°; C9-N10-C11-C12 -70°; N10 on C16 equatorial,1.87
4,H23-N1-S2-O3 -127°; N1-S2-C5-C6 176°; S2-C5-C6-C7 70°; C8-C9-N10-C11 179°; C9-N10-C11-C12 -109°; N10 on C16 equatorial,2.90
5,H23-N1-S2-O3 131°; N1-S2-C5-C6 176°; S2-C5-C6-C7 71°; C8-C9-N10-C11 -66°; C9-N10-C11-C12 115°,3.44